Binding of pairs of molecules, computed (gas phase, best geometry found, against the relaxed molecules far apart, from a machine-learned potential, ±0.1 kcal/mol)

pair: interaction energy (kcal/mol); closest contact
- C1CO1 with FC(F)F: -4.5; O···H 2.33 Å
- N/C=C/Br with Cl: -6.0; N···H 1.89 Å